# Bond dissociation enthalpies, computed (gas phase, 298.15 K, ±2 kJ/mol)

## C=CCNC(=O)NCN

| bond | radicals formed | bond dissociation enthalpy (kJ/mol) |
| --- | --- | --- |
| C-H | [CH]=CCNC(=O)NCN + hydrogen atom, [H] | 463.8 |
| C-H | C=[C]CNC(=O)NCN + hydrogen atom, [H] | 455.3 |
| N-H | C=CCNC(=O)[N]CN + hydrogen atom, [H] | 429.0 |
| N-H | C=CCNC(=O)NC[NH] + hydrogen atom, [H] | 428.1 |
| N-H | C=CC[N]C(=O)NCN + hydrogen atom, [H] | 426.4 |
| C-N | C=CC[NH] + NCN[C]=O | 394.6 |
| C-N | C=CCN[C]=O + [NH]CN | 394.6 |
| C-C | vinyl radical, [CH]=C + [CH2]NC(=O)NCN | 393.2 |
| C-H | C=CCNC(=O)N[CH]N + hydrogen atom, [H] | 388.6 |
| C-N | C=CCNC([NH])=O + [CH2]N | 364.8 |
| C-N | [CH2]NC(=O)NCC=C + amino radical, [NH2] | 351.0 |
| C-H | C=C[CH]NC(=O)NCN + hydrogen atom, [H] | 330.2 |
| C-N | allyl radical, [CH2]C=C + [NH]C(=O)NCN | 316.2 |

## Nc1ncccc1C=O

| bond | radicals formed | bond dissociation enthalpy (kJ/mol) |
| --- | --- | --- |
| C-H | Nc1nc[c]cc1C=O + hydrogen atom, [H] | 481.4 |
| C-H | Nc1ncc[c]c1C=O + hydrogen atom, [H] | 471.4 |
| C-N | amino radical, [NH2] + O=Cc1[c]nccc1 | 462.7 |
| C-H | Nc1n[c]ccc1C=O + hydrogen atom, [H] | 447.3 |
| C-C | Nc1[c]cccn1 + formyl radical, [CH]=O | 434.5 |
| N-H | [NH]c1ncccc1C=O + hydrogen atom, [H] | 421.9 |
| C-H | Nc1ncccc1[C]=O + hydrogen atom, [H] | 384.2 |

## O=C(O)c1ncncn1

| bond | radicals formed | bond dissociation enthalpy (kJ/mol) |
| --- | --- | --- |
| O-H | [O]C(=O)c1ncncn1 + hydrogen atom, [H] | 463.5 |
| C-H | O=C(O)c1n[c]ncn1 + hydrogen atom, [H] | 456.7 |
| C-O | O=[C]c1ncncn1 + hydroxyl radical, [OH] | 453.8 |
| C-C | O=[C]O + [c]1ncncn1 | 402.1 |

## CC(C)c1c[nH]nn1

| bond | radicals formed | bond dissociation enthalpy (kJ/mol) |
| --- | --- | --- |
| C-H | CC(C)c1[c][nH]nn1 + hydrogen atom, [H] | 507.0 |
| C-C | isopropyl radical, C[CH]C + [c]1c[nH]nn1 | 458.5 |
| N-H | CC(C)C1=C[N]N=N1 + hydrogen atom, [H] | 438.7 |
| C-H | [CH2]C(C)c1c[nH]nn1 + hydrogen atom, [H] | 425.9 |
| C-H | C[C](C)c1c[nH]nn1 + hydrogen atom, [H] | 367.0 |
| C-C | methyl radical, [CH3] + C[CH]c1c[nH]nn1 | 331.6 |